# Calculated tautomeric equilibria (isolated molecules, 298.15 K, from a machine-learned potential, ±2 kJ/mol)

tautomer A	tautomer B	ΔH (A to B) (kJ/mol)	ΔG (A to B) (kJ/mol)
CC(C)(C)C1COC(=C(O)O)C1	CC(C)(C)C1COC(C(=O)O)C1	-105	-102
N=C(O)C(N)C(=O)OCCO	NC(=O)C(N)C(=O)OCCO	-72	-70
N=C(C(N)=O)C(O)OCCO	NC(=O)C(N)C(=O)OCCO	-99	-97
NC(=O)C(N)=C(O)OCCO	NC(=O)C(N)C(=O)OCCO	-51	-48
N=C(C(=O)OCCO)C(N)O	NC(=O)C(N)C(=O)OCCO	-106	-105
COCC=C(O)OP(=O)(O)O	COCCC(=O)OP(=O)(O)O	-87	-90